**Calculated conformers of C=C(C)[C@@H]1N[C@H]1CF (isolated molecules, atoms numbered as in the SMILES, hydrogens last, from a machine-learned potential, ±0.4 kJ/mol)**

conformer: shape | relative energy (kJ/mol)
1: C1-C2-C4-N5 -16°; N5-C6-C7-F8 155° | 0.00
2: C1-C2-C4-N5 -9°; N5-C6-C7-F8 158° | 3.54
3: C1-C2-C4-N5 103°; N5-C6-C7-F8 158° | 3.87
4: C1-C2-C4-N5 109°; N5-C6-C7-F8 41° | 4.82
5: C1-C2-C4-N5 111°; N5-C6-C7-F8 159° | 8.68